Computed acidities (gas phase, 298.15 K, from a machine-learned potential, ±2 kJ/mol)

C=CC(CC(=O)O)SC#N

ion formed	atom	deprotonation enthalpy (kJ/mol)
C=CC(CC(=O)[O-])SC#N	O	1389.7

COCC=Cc1cccc(N)c1

ion formed	atom	deprotonation enthalpy (kJ/mol)
COCC=Cc1cccc([NH-])c1	N	1518.3